## Calculated enthalpies of isomers of C12H9F3OS (isolated molecules, 298.15 K, machine-learned potential, ±1.1 kJ/mol)

isomer: enthalpy above the lowest of these (kJ/mol)
C=C/C=C(/C(=O)S)c1ccc(C(F)(F)F)cc1: 0
C=C/C=C(\C(=O)S)c1ccc(C(F)(F)F)cc1: 7